# Vibrations, calculated (gas phase, harmonic)

## NC(=O)[C@@H]1CCC[C@@H]2CNC[C@@]21Cl, C9H15ClN2O

Frequencies (harmonic, cm-1): 36, 67, 98, 145, 166, 206, 224, 284, 314, 330, 343, 392, 406, 431, 452, 504, 546, 620, 654, 676, 699, 772, 796, 823, 860, 868, 907, 918, 932, 979, 994, 1018, 1044, 1079, 1095, 1104, 1129, 1138, 1157, 1172, 1185, 1219, 1248, 1258, 1282, 1298, 1303, 1342, 1349, 1354, 1370, 1380, 1391, 1396, 1427, 1465, 1489, 1496, 1499, 1514, 1526, 1634, 1766, 3021, 3033, 3041, 3043, 3052, 3060, 3068, 3082, 3085, 3089, 3104, 3137, 3571, 3584, 3715
Zero-point energy: 635.5 kJ/mol
Entropy at 298.15 K (vibrations below 60 cm^-1 counted as 60): 454.2 J/(mol K)
Rotational constants (GHz): 0.952, 0.690, 0.529

## NC(=O)[C@@H]1CCC[C@@H]2CNC[C@]21Cl, C9H15ClN2O

Frequencies (harmonic, cm-1): 40, 97, 134, 144, 183, 207, 215, 286, 312, 325, 346, 379, 399, 474, 493, 499, 512, 583, 592, 616, 682, 748, 772, 846, 858, 892, 903, 924, 939, 984, 1007, 1024, 1076, 1089, 1092, 1116, 1120, 1139, 1155, 1180, 1201, 1220, 1236, 1250, 1294, 1310, 1323, 1336, 1348, 1364, 1381, 1384, 1385, 1393, 1414, 1461, 1492, 1496, 1499, 1506, 1525, 1629, 1759, 2992, 3025, 3029, 3035, 3039, 3041, 3044, 3082, 3084, 3086, 3093, 3151, 3568, 3600, 3736
Zero-point energy: 635.2 kJ/mol
Entropy at 298.15 K (vibrations below 60 cm^-1 counted as 60): 448.7 J/(mol K)
Rotational constants (GHz): 0.993, 0.685, 0.534

## NC(=O)[C@@H]1CCC[C@@H]2OCNCC[C@@H]21, C10H18N2O2

Frequencies (harmonic, cm-1): 40, 100, 118, 153, 195, 234, 240, 272, 299, 302, 354, 361, 399, 426, 468, 522, 558, 586, 609, 641, 668, 707, 734, 760, 797, 815, 854, 869, 893, 909, 929, 955, 999, 1004, 1022, 1056, 1074, 1093, 1113, 1118, 1125, 1148, 1157, 1191, 1200, 1221, 1255, 1275, 1299, 1305, 1324, 1339, 1351, 1365, 1375, 1385, 1386, 1391, 1391, 1399, 1409, 1415, 1433, 1481, 1484, 1492, 1503, 1512, 1516, 1521, 1646, 1744, 2991, 2997, 3014, 3020, 3033, 3035, 3053, 3055, 3066, 3069, 3081, 3088, 3092, 3103, 3110, 3514, 3558, 3668
Zero-point energy: 752.7 kJ/mol
Entropy at 298.15 K (vibrations below 60 cm^-1 counted as 60): 451.3 J/(mol K)
Rotational constants (GHz): 0.901, 0.732, 0.551

## NC(=O)[C@@H]1CCC[C@H]2OCNCC[C@H]21, C10H18N2O2

Frequencies (harmonic, cm-1): 39, 55, 94, 126, 174, 194, 229, 251, 278, 296, 320, 352, 383, 407, 431, 483, 497, 558, 581, 605, 630, 693, 755, 760, 775, 833, 861, 892, 898, 903, 948, 979, 1010, 1024, 1038, 1061, 1062, 1087, 1091, 1105, 1126, 1134, 1159, 1196, 1221, 1234, 1248, 1271, 1286, 1287, 1320, 1336, 1358, 1361, 1370, 1376, 1382, 1384, 1400, 1402, 1406, 1425, 1431, 1480, 1486, 1494, 1495, 1503, 1507, 1521, 1626, 1761, 2999, 3010, 3017, 3019, 3029, 3030, 3040, 3041, 3041, 3076, 3078, 3084, 3087, 3093, 3124, 3529, 3603, 3745
Zero-point energy: 750.0 kJ/mol
Entropy at 298.15 K (vibrations below 60 cm^-1 counted as 60): 468.1 J/(mol K)
Rotational constants (GHz): 0.970, 0.582, 0.428

## NC(=O)[C@@H]1CCC[C@@H]2SC[C@@H]([N+](=O)[O-])[C@@H]2C1, C10H16N2O3S

Frequencies (harmonic, cm-1): 18, 25, 36, 90, 96, 126, 141, 169, 207, 223, 257, 267, 297, 318, 339, 356, 398, 440, 463, 513, 533, 570, 589, 638, 697, 736, 748, 769, 804, 821, 849, 860, 900, 920, 926, 961, 970, 1006, 1028, 1067, 1074, 1089, 1097, 1118, 1133, 1147, 1170, 1196, 1225, 1235, 1245, 1260, 1283, 1288, 1312, 1334, 1341, 1361, 1371, 1378, 1386, 1393, 1400, 1401, 1407, 1435, 1484, 1489, 1496, 1497, 1506, 1610, 1628, 1767, 3013, 3017, 3030, 3034, 3042, 3042, 3060, 3073, 3077, 3078, 3082, 3093, 3122, 3144, 3607, 3748
Zero-point energy: 699.7 kJ/mol
Entropy at 298.15 K (vibrations below 60 cm^-1 counted as 60): 524.5 J/(mol K)
Rotational constants (GHz): 0.614, 0.367, 0.257

## NC(=O)[C@@H]1CCC[C@H]2SC[C@@H]([N+](=O)[O-])[C@@H]2C1, C10H16N2O3S

Frequencies (harmonic, cm-1): 28, 33, 40, 82, 100, 117, 125, 183, 206, 220, 242, 257, 304, 318, 336, 362, 383, 438, 474, 507, 528, 562, 592, 646, 700, 719, 742, 762, 801, 818, 861, 873, 894, 913, 934, 951, 982, 1025, 1048, 1054, 1076, 1088, 1100, 1124, 1143, 1157, 1169, 1196, 1215, 1240, 1248, 1262, 1275, 1291, 1319, 1335, 1346, 1348, 1373, 1376, 1382, 1389, 1394, 1403, 1406, 1435, 1492, 1493, 1497, 1502, 1509, 1608, 1627, 1763, 3017, 3023, 3028, 3037, 3040, 3041, 3062, 3076, 3076, 3078, 3085, 3094, 3122, 3144, 3606, 3750
Zero-point energy: 699.9 kJ/mol
Entropy at 298.15 K (vibrations below 60 cm^-1 counted as 60): 526.8 J/(mol K)
Rotational constants (GHz): 0.623, 0.351, 0.261